## Calculated conformers (isolated molecules, atoms numbered as in the SMILES, hydrogens last, ±0.1 kcal/mol)

### CC(C)[C@@H]1C[C@@H]1N(C)C

| conformer | shape | relative energy (kcal/mol) |
| --- | --- | --- |
| 1 | C1-C2-C4-C5 -69°; C5-C6-N7-C8 -162° | 0.00 |
| 2 | C1-C2-C4-C5 -113°; C5-C6-N7-C8 79° | 1.91 |
| 3 | C1-C2-C4-C5 168°; C5-C6-N7-C8 77° | 3.24 |
| 4 | C1-C2-C4-C5 23°; C5-C6-N7-C8 69° | 3.27 |

### C#CS[C@@H]1O[C@@H](C(=O)CO)C[C@H]2CCOC[C@]21CCO

| conformer | shape | relative energy (kcal/mol) |
| --- | --- | --- |
| 1 | C2-S3-C4-O5 -43°; O5-C6-C7-O8 161°; C6-C7-C9-O10 -175°; C7-C9-O10-H26 -2°; C16-C17-C18-C19 43°; S3 on C4 axial; C7 on C6 equatorial; C13 on C12 equatorial; C16 on C17 axial; C18 on C17 equatorial; C11 on C12 axial; C18 on C17 axial; C4 on C17 equatorial; hydrogen bond O10-H···O8 2.03 Å | 0.00 |
| 2 | C2-S3-C4-O5 -48°; O5-C6-C7-O8 160°; C6-C7-C9-O10 -175°; C7-C9-O10-H26 -2°; C16-C17-C18-C19 64°; S3 on C4 axial; C7 on C6 equatorial; C13 on C12 equatorial; C16 on C17 axial; C18 on C17 equatorial; C11 on C12 axial; C18 on C17 axial; C4 on C17 equatorial; hydrogen bond O10-H···O8 2.03 Å | 0.41 |
| 3 | C2-S3-C4-O5 86°; O5-C6-C7-O8 163°; C6-C7-C9-O10 -176°; C7-C9-O10-H26 -1°; C16-C17-C18-C19 42°; S3 on C4 axial; C7 on C6 equatorial; C13 on C12 equatorial; C16 on C17 axial; C18 on C17 equatorial; C11 on C12 axial; C18 on C17 axial; C4 on C17 equatorial; hydrogen bond O10-H···O8 2.03 Å | 2.10 |
| 4 | C2-S3-C4-O5 -44°; O5-C6-C7-O8 43°; C6-C7-C9-O10 -173°; C7-C9-O10-H26 -6°; C16-C17-C18-C19 66°; S3 on C4 axial; C7 on C6 equatorial; C13 on C12 equatorial; C16 on C17 axial; C18 on C17 equatorial; C11 on C12 axial; C18 on C17 axial; C4 on C17 equatorial; hydrogen bond O10-H···O8 2.05 Å | 3.00 |
| 5 | C2-S3-C4-O5 87°; O5-C6-C7-O8 134°; C6-C7-C9-O10 -33°; C7-C9-O10-H26 67°; C16-C17-C18-C19 47°; S3 on C4 axial; C7 on C6 equatorial; C13 on C12 equatorial; C16 on C17 axial; C18 on C17 equatorial; C11 on C12 axial; C18 on C17 axial; C4 on C17 equatorial; hydrogen bond O10-H···O5 2.22 Å | 3.35 |

### CC(C)(C)CC(=O)C[C@@H](O)C=O

| conformer | shape | relative energy (kcal/mol) |
| --- | --- | --- |
| 1 | C1-C2-C5-C6 61°; C2-C5-C6-O7 -81°; C5-C6-C8-C9 -173°; C6-C8-C9-O10 -63°; C8-C9-O10-H27 59°; hydrogen bond O10-H···O7 2.06 Å | 0.00 |
| 2 | C1-C2-C5-C6 60°; C2-C5-C6-O7 7°; C5-C6-C8-C9 -150°; C6-C8-C9-O10 -65°; C8-C9-O10-H27 51°; hydrogen bond O10-H···O7 1.99 Å | 0.75 |
| 3 | C1-C2-C5-C6 60°; C2-C5-C6-O7 86°; C5-C6-C8-C9 150°; C6-C8-C9-O10 -71°; C8-C9-O10-H27 137°; hydrogen bond O10-H···O12 2.02 Å | 0.84 |
| 4 | C1-C2-C5-C6 -55°; C2-C5-C6-O7 -75°; C5-C6-C8-C9 179°; C6-C8-C9-O10 62°; C8-C9-O10-H27 -66°; hydrogen bond O10-H···O7 2.13 Å | 1.30 |
| 5 | C1-C2-C5-C6 -62°; C2-C5-C6-O7 85°; C5-C6-C8-C9 -145°; C6-C8-C9-O10 -66°; C8-C9-O10-H27 50°; hydrogen bond O10-H···O7 1.97 Å | 1.79 |

### C=Cc1ccc(OC[C@@]23CCCCC[C@@]2(C(F)F)C3)cc1C(N)=O

| conformer | shape | relative energy (kcal/mol) |
| --- | --- | --- |
| 1 | C1-C2-C3-C4 41°; C5-C6-O7-C8 174°; C6-O7-C8-C9 -174°; O7-C8-C9-C10 77°; C14-C15-C16-F17 -168° | 0.00 |
| 2 | C1-C2-C3-C4 -41°; C5-C6-O7-C8 -4°; C6-O7-C8-C9 -177°; O7-C8-C9-C10 81°; C14-C15-C16-F17 -170° | 1.22 |
| 3 | C1-C2-C3-C4 -26°; C5-C6-O7-C8 -2°; C6-O7-C8-C9 -178°; O7-C8-C9-C10 82°; C14-C15-C16-F17 78° | 2.27 |
| 4 | C1-C2-C3-C4 27°; C5-C6-O7-C8 10°; C6-O7-C8-C9 -82°; O7-C8-C9-C10 160°; C14-C15-C16-F17 -164° | 2.83 |
| 5 | C1-C2-C3-C4 29°; C5-C6-O7-C8 5°; C6-O7-C8-C9 179°; O7-C8-C9-C10 -170°; C14-C15-C16-F17 -39° | 3.70 |